A relaxed molecule, calculated positions (nm). Atoms in the order of the SMILES, hydrogens last

atom x y z
C1 0.0808 0.0226 0.3863
C2 0.0873 -0.0554 0.2781
C3 0.0943 -0.2049 0.2900
C4 0.0885 -0.0020 0.1377
C5 0.0826 0.1493 0.1195
C6 0.0513 0.1635 -0.0290
C7 -0.0580 0.0579 -0.0529
C8 -0.0744 0.0094 -0.1982
C9 -0.1036 0.1299 -0.2877
C10 -0.1934 -0.0862 -0.2048
C11 0.0501 -0.0618 -0.2508
C12 -0.0294 -0.0531 0.0515
H13 0.0797 -0.0204 0.4855
H14 0.0767 0.1303 0.3791
H15 0.0945 -0.2365 0.3940
H16 0.0097 -0.2521 0.2398
H17 0.1848 -0.2429 0.2421
H18 0.1812 -0.0370 0.0904
H19 0.1743 0.1997 0.1500
H20 0.0001 0.1904 0.1783
H21 0.0192 0.2637 -0.0566
H22 0.1408 0.1403 -0.0871
H23 -0.1534 0.1044 -0.0262
H24 -0.0194 0.1990 -0.2899
H25 -0.1913 0.1843 -0.2521
H26 -0.1233 0.0977 -0.3901
H27 -0.2115 -0.1182 -0.3076
H28 -0.2841 -0.0376 -0.1681
H29 -0.1763 -0.1756 -0.1446
H30 0.1361 0.0051 -0.2549
H31 0.0318 -0.0980 -0.3520
H32 0.0769 -0.1479 -0.1894
H33 -0.0060 -0.1488 0.0051
H34 -0.1169 -0.0693 0.1148

Bonds of each atom but hydrogen, with their lengths:
C1: C2 0.1335, H13 0.1081, H14 0.1080
C2: C1 0.1335, C3 0.1501, C4 0.1502
C3: C2 0.1501, H15 0.1087, H16 0.1091, H17 0.1092
C4: C2 0.1502, C5 0.1525, C12 0.1547, H18 0.1098
C5: C4 0.1525, C6 0.1524, H19 0.1090, H20 0.1093
C6: C5 0.1524, C7 0.1538, H21 0.1088, H22 0.1092
C7: C6 0.1538, C8 0.1541, C12 0.1550, H23 0.1094
C8: C7 0.1541, C9 0.1529, C10 0.1528, C11 0.1528
C9: C8 0.1529, H24 0.1089, H25 0.1092, H26 0.1091
C10: C8 0.1528, H27 0.1092, H28 0.1092, H29 0.1091
C11: C8 0.1528, H30 0.1090, H31 0.1090, H32 0.1091
C12: C4 0.1547, C7 0.1550, H33 0.1089, H34 0.1092

Double bond: C1=C2

C7 [C@@H]: H23, C8, C12 clockwise seen from C6

SMILES: C=C(C)[C@@H]1CC[C@@H](C(C)(C)C)C1